Bond dissociation enthalpies of CC(=O)C1CCN(N(C)C)CC1, computed (isolated molecules, 298.15 K, machine-learned potential, ±0.5 kcal/mol)

{"bond": "C-H", "radicals_formed": "CC(=O)C1[CH]CN(N(C)C)CC1 + [H]", "bond_dissociation_enthalpy_kcal_per_mol": 101.2}
{"bond": "C-H", "radicals_formed": "[CH2]C(=O)C1CCN(N(C)C)CC1 + [H]", "bond_dissociation_enthalpy_kcal_per_mol": 96.1}
{"bond": "C-H", "radicals_formed": "[CH2]N(C)N1CCC(C(C)=O)CC1 + [H]", "bond_dissociation_enthalpy_kcal_per_mol": 92.8}
{"bond": "C-H", "radicals_formed": "CC(=O)C1C[CH]N(N(C)C)CC1 + [H]", "bond_dissociation_enthalpy_kcal_per_mol": 91.9}
{"bond": "C-H", "radicals_formed": "CC(=O)[C]1CCN(N(C)C)CC1 + [H]", "bond_dissociation_enthalpy_kcal_per_mol": 88.9}
{"bond": "C-C", "radicals_formed": "[CH3] + CN(C)N1CCC([C]=O)CC1", "bond_dissociation_enthalpy_kcal_per_mol": 84.0}
{"bond": "C-C", "radicals_formed": "C[C]=O + CN(C)N1CC[CH]CC1", "bond_dissociation_enthalpy_kcal_per_mol": 82.5}
{"bond": "C-N", "radicals_formed": "C[N]N1CCC(C(C)=O)CC1 + [CH3]", "bond_dissociation_enthalpy_kcal_per_mol": 63.9}
{"bond": "N-N", "radicals_formed": "CC(=O)C1CC[N]CC1 + C[N]C", "bond_dissociation_enthalpy_kcal_per_mol": 58.2}